Geometry, calculated (gas phase, Å, at the energy minimum):

28
C11H14N2S
H 2.049 0.843 -2.365
H 0.226 -2.954 -0.723
H 0.088 2.428 1.908
C -0.275 1.485 1.526
H 0.417 -3.655 -2.334
N 0.364 -1.570 -2.292
H 1.623 2.362 -0.412
C 0.528 -0.477 -1.424
H -2.515 -0.992 2.161
H -0.156 2.712 4.159
S -2.026 1.267 3.677
C -1.730 -0.461 1.639
H -1.606 -1.897 0.064
C 1.357 0.605 -1.577
H 2.137 -1.350 -3.447
C -1.214 -0.974 0.467
H 0.700 -0.483 -4.038
H -1.418 3.555 3.218
C -1.227 2.837 4.013
C -0.201 -0.270 -0.201
N 1.181 1.470 -0.508
C 0.239 0.953 0.339
H -1.669 3.204 4.936
C 1.043 -1.399 -3.560
H 0.806 -2.241 -4.206
C -1.262 0.762 2.175
H 1.810 -2.917 -1.512
C 0.727 -2.842 -1.680

Structure: CSc1ccc2c(N(C)C)c[nH]c2c1

23
C10H11NO
H -1.912 -2.348 -0.852
H -0.189 -3.856 0.176
H -0.624 3.728 -1.246
C 2.199 -2.443 1.248
O -2.303 3.402 -0.068
H -1.869 3.340 0.786
C 1.214 0.588 0.423
H 3.086 -2.162 0.679
H -2.296 0.417 -1.313
H 2.184 0.651 0.898
H 1.052 2.696 0.097
C -0.677 -0.690 -0.392
N -1.060 -2.006 -0.451
H 2.210 -3.524 1.375
C -1.324 0.459 -0.839
C 0.575 1.732 -0.025
C 0.951 -2.001 0.562
C 0.586 -0.649 0.241
C -0.077 -2.786 0.123
C -0.687 1.678 -0.650
C -1.371 2.953 -1.050
H 2.287 -1.989 2.236
H -1.955 2.810 -1.957

Structure: Cc1c[nH]c2cc(CO)ccc12

19
C9H8FN
C 0.973 1.875 0.840
H -0.469 -2.812 -1.289
H 0.059 -1.891 1.469
C 0.299 1.119 -0.121
C -1.259 -2.061 -1.339
H 1.265 -0.559 3.199
C -0.040 -0.237 0.081
H -1.726 -2.130 -2.320
H 1.240 2.912 0.703
C 0.977 -0.124 2.254
C 1.290 1.215 2.005
C 0.308 -0.855 1.288
C -0.717 -0.692 -1.102
F 1.943 1.897 2.967
C -0.760 0.376 -1.951
H -1.181 0.449 -2.939
H -0.044 2.371 -1.790
H -2.007 -2.324 -0.591
N -0.152 1.471 -1.365

Structure: Cc1c[nH]c2cc(F)ccc12

21
C9H8N2O2
H 0.219 3.499 -0.079
C 0.653 -0.637 -0.439
H 2.550 -1.019 -1.297
C 0.126 0.558 0.105
N 1.927 -0.365 -0.864
C -1.178 0.559 0.621
N -2.154 -2.990 0.011
H 3.170 1.372 -0.863
C 1.138 1.565 -0.009
O -1.649 -3.994 -0.474
H 1.954 3.525 0.226
H 0.839 3.051 1.504
C 2.211 0.958 -0.603
H -1.603 1.459 1.042
C 1.033 2.985 0.434
C -1.917 -0.606 0.585
C -1.351 -1.765 0.035
O -3.283 -2.941 0.478
H -2.922 -0.652 0.972
H 0.311 -2.741 -0.897
C -0.073 -1.821 -0.486

Structure: Cc1c[nH]c2cc([N+](=O)[O-])ccc12